A distorted molecule: computed positions (Å), displacements from the relaxed shape (Å), forces (eV/Å, ±0.009) and work on the way back, half of force times distance (eV); atoms in the order of the SMILES, hydrogens last

## COc1ccc(-c2ccc([C@@H]3CO3)s2)cc1

atom x y z dx dy dz Fx Fy Fz work
C1 4.636 -1.389 -2.520 0.016 -0.021 0.039 -1.094 -0.113 -2.228 0.051
O2 3.362 -2.081 -2.520 -0.026 -0.016 0.021 1.827 -0.059 -0.497 0.028
C3 2.393 -1.559 -1.775 -0.005 -0.018 -0.001 -0.199 0.719 0.398 0.006
C4 1.186 -2.254 -1.784 -0.008 -0.004 -0.016 -0.005 -0.729 -0.091 -0.002
C5 0.145 -1.790 -1.012 0.021 0.006 0.011 -1.313 -0.682 -0.270 0.017
C6 0.200 -0.626 -0.240 -0.021 0.004 0.011 1.837 -0.361 -0.825 0.025
C7 -0.890 -0.164 0.538 0.028 0.011 -0.011 -2.820 -0.866 1.628 0.053
C8 -1.950 -0.930 1.101 -0.009 -0.007 0.029 1.923 1.226 -1.196 0.030
C9 -2.852 -0.131 1.818 0.015 0.020 -0.003 -1.333 -1.446 0.475 0.025
C10 -2.551 1.178 1.839 -0.006 0.001 -0.016 0.377 1.337 0.201 0.002
C11 -3.270 2.302 2.504 0.022 0.037 -0.001 -1.088 -3.279 0.105 0.073
C12 -3.501 3.554 1.858 0.021 -0.005 0.004 -0.774 1.415 -2.549 0.017
O13 -2.577 3.413 2.872 -0.038 -0.008 -0.011 2.338 1.351 1.451 0.058
S14 -1.116 1.470 0.968 -0.019 -0.018 -0.013 0.586 0.742 -0.242 0.011
C15 1.414 0.046 -0.262 -0.014 -0.019 0.007 1.173 0.959 -0.056 0.018
C16 2.527 -0.382 -1.041 0.015 -0.006 -0.018 -1.492 0.048 0.693 0.018
H17 5.260 -1.962 -3.218 -0.011 -0.032 0.001 -0.187 0.163 0.413 0.001
H18 5.082 -1.331 -1.568 0.021 -0.007 -0.006 0.360 -0.077 1.242 0.000
H19 4.508 -0.375 -2.945 0.013 -0.019 0.001 0.041 -0.435 0.297 -0.005
H20 1.123 -3.191 -2.383 0.004 -0.043 -0.018 -0.060 0.934 0.574 0.025
H21 -0.806 -2.329 -1.043 0.003 0.013 0.005 0.327 0.092 -0.011 -0.001
H22 -1.969 -1.986 0.950 0.038 0.008 -0.002 -0.288 -0.463 0.152 0.007
H23 -3.747 -0.540 2.295 -0.013 0.019 -0.026 0.344 0.174 -0.063 0.000
H24 -3.987 1.933 3.240 0.026 -0.004 -0.006 -0.001 0.148 -0.136 0.000
H25 -4.357 4.156 2.117 0.033 0.011 -0.009 -0.226 0.042 -0.076 0.003
H26 -3.090 3.704 0.826 0.032 -0.012 -0.034 -0.373 -0.106 1.046 0.023
H27 1.524 0.969 0.345 -0.015 0.007 0.017 -0.014 -0.710 -0.492 0.007
H28 3.421 0.213 -1.049 -0.010 0.023 -0.042 0.136 -0.026 0.056 0.002

Sum of the work: 0.492 eV. Energy above the relaxed shape: 0.486 eV